Bond dissociation enthalpies, calculated (gas phase, 298.15 K, machine-learned potential, ±0.5 kcal/mol)

**CSc1cccc(C2CC2)c1**

| bond | radicals formed | bond dissociation enthalpy (kcal/mol) |
| --- | --- | --- |
| C-H | CSc1cc[c]c(C2CC2)c1 + hydrogen atom ([H]) | 112.4 |
| C-H | CSc1[c]ccc(C2CC2)c1 + hydrogen atom ([H]) | 111.6 |
| C-C | CSc1c[c]ccc1 + [CH]1CC1 | 111.5 |
| C-H | CSc1c[c]cc(C2CC2)c1 + hydrogen atom ([H]) | 111.3 |
| C-H | CSc1[c]c(C2CC2)ccc1 + hydrogen atom ([H]) | 110.5 |
| C-H | CSc1cccc(C2[CH]C2)c1 + hydrogen atom ([H]) | 108.1 |
| C-H | CSc1cccc([C]2CC2)c1 + hydrogen atom ([H]) | 96.6 |
| C-H | [CH2]Sc1cccc(C2CC2)c1 + hydrogen atom ([H]) | 92.8 |
| C-S | C[S] + [c]1cccc(C2CC2)c1 | 85.3 |
| C-S | methyl radical ([CH3]) + [S]c1cccc(C2CC2)c1 | 66.1 |

**O=C(CCO)OCCO**

| bond | radicals formed | bond dissociation enthalpy (kcal/mol) |
| --- | --- | --- |
| O-H | [O]CCC(=O)OCCO + hydrogen atom ([H]) | 107.8 |
| O-H | [O]CCOC(=O)CCO + hydrogen atom ([H]) | 106.7 |
| C-O | O=[C]CCO + [O]CCO | 100.9 |
| C-H | O=C(CCO)O[CH]CO + hydrogen atom ([H]) | 99.4 |
| C-O | [CH2]CC(=O)OCCO + hydroxyl radical ([OH]) | 97.4 |
| C-H | O=C([CH]CO)OCCO + hydrogen atom ([H]) | 96.4 |
| C-C | O=[C]OCCO + [CH2]CO | 96.1 |
| C-O | [CH2]COC(=O)CCO + hydroxyl radical ([OH]) | 95.4 |
| C-H | O=C(C[CH]O)OCCO + hydrogen atom ([H]) | 95.0 |
| C-O | [O]C(=O)CCO + [CH2]CO | 91.9 |
| C-H | O=C(CCO)OC[CH]O + hydrogen atom ([H]) | 91.6 |
| C-C | [CH2]OC(=O)CCO + [CH2]O | 87.3 |
| C-C | [CH2]C(=O)OCCO + [CH2]O | 85.2 |

**COC(=O)c1cccc(NCC(F)(F)F)c1**

| bond | radicals formed | bond dissociation enthalpy (kcal/mol) |
| --- | --- | --- |
| C-F | COC(=O)c1cccc(NC[C](F)F)c1 + fluorine atom ([F]) | 126.9 |
| C-H | COC(=O)c1[c]ccc(NCC(F)(F)F)c1 + hydrogen atom ([H]) | 114.8 |
| C-H | COC(=O)c1[c]c(NCC(F)(F)F)ccc1 + hydrogen atom ([H]) | 113.2 |
| C-H | COC(=O)c1c[c]cc(NCC(F)(F)F)c1 + hydrogen atom ([H]) | 112.9 |
| C-H | COC(=O)c1cc[c]c(NCC(F)(F)F)c1 + hydrogen atom ([H]) | 112.3 |
| C-C | CO[C]=O + FC(F)(F)CNc1c[c]ccc1 | 108.0 |
| C-N | COC(=O)c1c[c]ccc1 + [NH]CC(F)(F)F | 101.2 |
| C-O | methoxy radical (C[O]) + O=[C]c1cccc(NCC(F)(F)F)c1 | 100.6 |
| C-H | [CH2]OC(=O)c1cccc(NCC(F)(F)F)c1 + hydrogen atom ([H]) | 99.1 |
| C-H | COC(=O)c1cccc(N[CH]C(F)(F)F)c1 + hydrogen atom ([H]) | 90.5 |
| C-C | [CH2]Nc1cccc(C(=O)OC)c1 + F[C](F)F | 89.8 |
| N-H | COC(=O)c1cccc([N]CC(F)(F)F)c1 + hydrogen atom ([H]) | 88.7 |
| C-O | methyl radical ([CH3]) + [O]C(=O)c1cccc(NCC(F)(F)F)c1 | 87.6 |
| C-N | COC(=O)c1cccc([NH])c1 + [CH2]C(F)(F)F | 74.6 |

**FC1CCCCC1C1CC1**

| bond | radicals formed | bond dissociation enthalpy (kcal/mol) |
| --- | --- | --- |
| C-F | fluorine atom ([F]) + [CH]1CCCCC1C1CC1 | 115.3 |
| C-H | FC1CCCCC1C1[CH]C1 + hydrogen atom ([H]) | 108.7 |
| C-H | FC1CCCCC1[C]1CC1 + hydrogen atom ([H]) | 106.8 |
| C-H | FC1[CH]CCCC1C1CC1 + hydrogen atom ([H]) | 100.8 |
| C-H | FC1CCC[CH]C1C1CC1 + hydrogen atom ([H]) | 99.4 |
| C-H | FC1C[CH]CCC1C1CC1 + hydrogen atom ([H]) | 99.4 |
| C-H | FC1CC[CH]CC1C1CC1 + hydrogen atom ([H]) | 99.0 |
| C-C | FC1[CH]CCCC1 + [CH]1CC1 | 99.0 |
| C-H | F[C]1CCCCC1C1CC1 + hydrogen atom ([H]) | 98.8 |
| C-H | FC1CCCC[C]1C1CC1 + hydrogen atom ([H]) | 96.3 |

**COc1cc2cccc(S)c2[nH]1**

| bond | radicals formed | bond dissociation enthalpy (kcal/mol) |
| --- | --- | --- |
| C-H | COc1[c]c2cccc(S)c2[nH]1 + hydrogen atom ([H]) | 120.5 |
| C-H | COc1cc2cc[c]c(S)c2[nH]1 + hydrogen atom ([H]) | 114.0 |
| C-H | COc1cc2[c]ccc(S)c2[nH]1 + hydrogen atom ([H]) | 113.2 |
| C-H | COc1cc2c[c]cc(S)c2[nH]1 + hydrogen atom ([H]) | 112.9 |
| C-O | methoxy radical (C[O]) + Sc1cccc2c[c][nH]c12 | 109.2 |
| C-H | [CH2]Oc1cc2cccc(S)c2[nH]1 + hydrogen atom ([H]) | 99.1 |
| C-S | COc1cc2ccc[c]c2[nH]1 + sulfanyl radical ([SH]) | 90.3 |
| N-H | COC1=Cc2cccc(S)c2[N]1 + hydrogen atom ([H]) | 82.9 |
| S-H | COc1cc2cccc([S])c2[nH]1 + hydrogen atom ([H]) | 76.3 |
| C-O | methyl radical ([CH3]) + [O]c1cc2cccc(S)c2[nH]1 | 49.3 |

**O=[N+]([O-])c1cccc2ccc(S)cc12**

| bond | radicals formed | bond dissociation enthalpy (kcal/mol) |
| --- | --- | --- |
| C-H | O=[N+]([O-])c1[c]ccc2ccc(S)cc12 + hydrogen atom ([H]) | 115.1 |
| C-H | O=[N+]([O-])c1c[c]cc2ccc(S)cc12 + hydrogen atom ([H]) | 114.0 |
| C-H | O=[N+]([O-])c1cccc2c[c]c(S)cc12 + hydrogen atom ([H]) | 113.6 |
| C-H | O=[N+]([O-])c1cc[c]c2ccc(S)cc12 + hydrogen atom ([H]) | 113.6 |
| C-H | O=[N+]([O-])c1cccc2[c]cc(S)cc12 + hydrogen atom ([H]) | 113.5 |
| C-H | O=[N+]([O-])c1cccc2ccc(S)[c]c12 + hydrogen atom ([H]) | 112.0 |
| C-S | O=[N+]([O-])c1cccc2cc[c]cc12 + sulfanyl radical ([SH]) | 88.4 |
| S-H | O=[N+]([O-])c1cccc2ccc([S])cc12 + hydrogen atom ([H]) | 81.6 |
| C-N | O=[N+][O-] + Sc1ccc2ccc[c]c2c1 | 70.6 |

**COCC(=O)NCC(=O)O**

| bond | radicals formed | bond dissociation enthalpy (kcal/mol) |
| --- | --- | --- |
| N-H | COCC(=O)[N]CC(=O)O + hydrogen atom ([H]) | 113.0 |
| O-H | COCC(=O)NCC([O])=O + hydrogen atom ([H]) | 110.8 |
| C-O | COCC(=O)NC[C]=O + hydroxyl radical ([OH]) | 109.8 |
| C-N | COC[C]=O + [NH]CC(=O)O | 98.7 |
| C-H | [CH2]OCC(=O)NCC(=O)O + hydrogen atom ([H]) | 97.0 |
| C-N | COCC([NH])=O + [CH2]C(=O)O | 94.8 |
| C-H | CO[CH]C(=O)NCC(=O)O + hydrogen atom ([H]) | 88.5 |
| C-C | [CH2]OC + O=[C]NCC(=O)O | 85.5 |
| C-C | [CH2]NC(=O)COC + O=[C]O | 85.2 |
| C-O | methyl radical ([CH3]) + [O]CC(=O)NCC(=O)O | 83.7 |
| C-H | COCC(=O)N[CH]C(=O)O + hydrogen atom ([H]) | 83.5 |
| C-O | methoxy radical (C[O]) + [CH2]C(=O)NCC(=O)O | 82.2 |

**OCCCCS**

| bond | radicals formed | bond dissociation enthalpy (kcal/mol) |
| --- | --- | --- |
| O-H | [O]CCCCS + hydrogen atom ([H]) | 104.5 |
| C-H | OC[CH]CCS + hydrogen atom ([H]) | 99.3 |
| C-H | OCC[CH]CS + hydrogen atom ([H]) | 97.7 |
| C-O | hydroxyl radical ([OH]) + [CH2]CCCS | 94.0 |
| C-H | O[CH]CCCS + hydrogen atom ([H]) | 93.9 |
| C-H | OCCC[CH]S + hydrogen atom ([H]) | 93.5 |
| C-C | [CH2]CO + [CH2]CS | 88.5 |
| S-H | OCCCC[S] + hydrogen atom ([H]) | 86.8 |
| C-C | [CH2]O + [CH2]CCS | 86.2 |
| C-C | [CH2]CCO + [CH2]S | 83.3 |
| C-S | [CH2]CCCO + sulfanyl radical ([SH]) | 74.9 |